# Reaction enthalpies from bond strengths, calculated (gas phase, 298.15 K, bond dissociation enthalpies in kJ/mol, from a machine-learned potential, ±1.8 kJ/mol)

ON=CC1CC1 + hydrogen ([H][H]) -> cyclopropane (C1CC1) + C=NO: ΔH -12.0 kJ/mol
  broken: C-C in ON=CC1CC1 447.7, H-H in hydrogen ([H][H]) 435.4
  formed: C-H in cyclopropane (C1CC1) 454.7, C-H in C=NO 440.4